# Geometry and vibrations (calculated, isolated molecules, Å, at the energy minimum)

## C[C@H](c1ccccc1)[C@H]1CC[C@H]2CC[C@H]2[C@@H]1N(C)C, C18H27N

46
C[C@H](c1ccccc1)[C@H]1CC[C@H]2CC[C@H]2[C@@H]1N(C)C C18H27N
C -1.4677 1.3577 1.6474
C -0.5756 0.1249 1.7399
C 0.8257 0.4285 2.2328
C 1.3947 1.7000 2.1992
C 2.6936 1.9127 2.6515
C 3.4494 0.8570 3.1480
C 2.8896 -0.4153 3.2004
C 1.5904 -0.6195 2.7516
C -0.5894 -0.7320 0.4455
C -1.8635 -1.5806 0.3841
C -1.7839 -2.6254 -0.7194
C -1.4700 -2.0020 -2.0624
C -2.5072 -1.1115 -2.7795
C -1.3350 -0.2324 -3.2657
C -0.4763 -0.8083 -2.1077
C -0.4791 0.0835 -0.8506
N 0.6327 1.0364 -0.7998
C 0.5455 2.0728 -1.8087
C 1.9591 0.4481 -0.8084
H -1.0952 2.0622 0.9061
H -2.4841 1.0772 1.3710
H -1.5126 1.8671 2.6098
H -1.0101 -0.5253 2.5071
H 0.8321 2.5299 1.7983
H 3.1168 2.9073 2.6119
H 4.4586 1.0245 3.4972
H 3.4597 -1.2442 3.5966
H 1.1582 -1.6121 2.8043
H 0.2548 -1.4290 0.5026
H -2.7290 -0.9299 0.2259
H -2.0173 -2.0744 1.3457
H -2.7152 -3.1942 -0.7810
H -0.9952 -3.3386 -0.4624
H -1.1287 -2.7672 -2.7625
H -3.1352 -0.5753 -2.0674
H -3.1443 -1.5798 -3.5271
H -0.9673 -0.5612 -4.2372
H -1.4896 0.8442 -3.2900
H 0.5496 -1.0794 -2.3565
H -1.3823 0.7037 -0.8919
H 1.2965 2.8354 -1.5988
H 0.7190 1.7063 -2.8313
H -0.4387 2.5412 -1.7755
H 2.0334 -0.3478 -0.0714
H 2.6814 1.2167 -0.5320
H 2.2520 0.0482 -1.7898

Harmonic vibrations (cm^-1): 44, 48, 66, 81, 102, 126, 170, 194, 218, 226, 236, 252, 268, 279, 302, 314, 336, 348, 362, 401, 411, 432, 444, 469, 524, 537, 573, 606, 626, 631, 653, 709, 756, 763, 791, 824, 855, 862, 900, 910, 924, 935, 936, 942, 954, 984, 998, 1001, 1004, 1019, 1032, 1047, 1062, 1066, 1068, 1074, 1096, 1103, 1117, 1125, 1144, 1158, 1160, 1172, 1184, 1188, 1202, 1213, 1220, 1236, 1248, 1255, 1266, 1275, 1292, 1298, 1313, 1317, 1329, 1336, 1350, 1356, 1374, 1384, 1386, 1392, 1401, 1408, 1418, 1445, 1472, 1483, 1484, 1486, 1488, 1498, 1499, 1501, 1508, 1511, 1523, 1527, 1533, 1630, 1651, 2948, 2955, 2997, 3003, 3009, 3014, 3021, 3040, 3046, 3054, 3057, 3058, 3061, 3070, 3072, 3079, 3101, 3110, 3111, 3124, 3125, 3134, 3155, 3176, 3187, 3201, 3210
Zero-point energy: 11.330 eV
Entropy at 298.15 K (vibrations below 60 cm^-1 counted as 60): 556.2 J/(mol K)
Rotational constants (GHz): 0.716, 0.261, 0.233

## C[C@H](c1ccccc1)[C@H]1CC[C@@H]2CC[C@@H]2[C@H]1N(C)C, C18H27N

46
C[C@H](c1ccccc1)[C@H]1CC[C@@H]2CC[C@@H]2[C@H]1N(C)C C18H27N
C 1.3891 -0.4040 2.2205
C 1.0253 0.5439 1.0761
C 0.7014 1.9159 1.6236
C 1.4819 3.0216 1.2921
C 1.1922 4.2855 1.7993
C 0.1085 4.4631 2.6503
C -0.6791 3.3674 2.9915
C -0.3825 2.1085 2.4842
C -0.1307 -0.0020 0.2206
C -0.5521 0.9653 -0.8903
C -1.8124 0.4662 -1.5827
C -1.6074 -0.8952 -2.2364
C -2.8699 -1.7834 -2.1514
C -2.3194 -2.3512 -0.8219
C -0.9132 -1.9058 -1.2847
C 0.1339 -1.4435 -0.2696
N 1.5250 -1.6662 -0.7034
C 1.8810 -3.0708 -0.6191
C 1.8558 -1.1522 -2.0207
H 0.5145 -0.6245 2.8359
H 1.7898 -1.3384 1.8336
H 2.1411 0.0516 2.8641
H 1.9016 0.6391 0.4301
H 2.3267 2.8903 0.6274
H 1.8131 5.1286 1.5295
H -0.1200 5.4423 3.0464
H -1.5238 3.4940 3.6546
H -1.0040 1.2661 2.7602
H -1.0031 -0.0842 0.8834
H 0.2491 1.1064 -1.6178
H -0.7412 1.9451 -0.4501
H -2.1590 1.1833 -2.3290
H -2.6053 0.3954 -0.8315
H -1.1477 -0.7779 -3.2188
H -3.8337 -1.2764 -2.1332
H -2.8792 -2.5476 -2.9274
H -2.6648 -1.7702 0.0332
H -2.4679 -3.4087 -0.6128
H -0.4940 -2.7154 -1.8866
H 0.0230 -2.0869 0.6083
H 1.3205 -3.7124 -1.3162
H 2.9408 -3.1853 -0.8446
H 1.7052 -3.4350 0.3927
H 2.9036 -1.3706 -2.2245
H 1.7297 -0.0741 -2.0553
H 1.2577 -1.5978 -2.8296

Harmonic vibrations (cm^-1): 34, 38, 58, 68, 95, 122, 147, 190, 204, 212, 234, 237, 246, 260, 282, 297, 327, 346, 356, 382, 411, 422, 479, 490, 511, 555, 557, 616, 629, 661, 706, 713, 762, 782, 791, 810, 834, 858, 874, 887, 925, 936, 942, 960, 970, 986, 987, 1002, 1008, 1017, 1036, 1041, 1052, 1061, 1068, 1080, 1090, 1102, 1118, 1126, 1129, 1159, 1165, 1172, 1186, 1199, 1201, 1206, 1216, 1240, 1248, 1255, 1261, 1272, 1278, 1298, 1300, 1317, 1330, 1341, 1348, 1355, 1366, 1377, 1382, 1392, 1399, 1401, 1423, 1442, 1474, 1484, 1486, 1488, 1495, 1496, 1498, 1508, 1510, 1514, 1516, 1523, 1532, 1630, 1652, 2942, 2954, 2977, 3015, 3025, 3030, 3042, 3046, 3049, 3051, 3058, 3062, 3064, 3074, 3079, 3090, 3103, 3108, 3112, 3122, 3131, 3146, 3166, 3168, 3183, 3191, 3204
Zero-point energy: 11.323 eV
Entropy at 298.15 K (vibrations below 60 cm^-1 counted as 60): 565.2 J/(mol K)
Rotational constants (GHz): 0.639, 0.241, 0.208

## C[C@H](c1ccccc1)[C@@H]1CC[C@H]2CC[C@H]2[C@H]1N(C)C, C18H27N

46
C[C@H](c1ccccc1)[C@@H]1CC[C@H]2CC[C@H]2[C@H]1N(C)C C18H27N
C -0.0657 2.4108 -1.2412
C -0.8316 1.2610 -0.5959
C -1.8654 1.7131 0.4125
C -2.9430 0.8710 0.7009
C -3.9024 1.2216 1.6419
C -3.8028 2.4332 2.3194
C -2.7403 3.2834 2.0413
C -1.7817 2.9256 1.0961
C 0.0963 0.2009 0.0395
C 0.9327 0.7394 1.2028
C 1.6167 -0.4058 1.9379
C 2.5660 -1.1856 1.0314
C 2.5353 -2.7035 1.3227
C 1.4163 -2.8333 0.2642
C 1.9320 -1.5047 -0.3486
C 1.0379 -0.4398 -0.9869
N 0.3381 -0.8426 -2.2096
C -0.6366 -1.9050 -2.0427
C 1.2491 -1.1629 -3.2897
H 0.5260 2.0418 -2.0773
H 0.6075 2.9067 -0.5418
H -0.7575 3.1598 -1.6258
H -1.3710 0.7524 -1.3972
H -3.0327 -0.0700 0.1704
H -4.7298 0.5550 1.8421
H -4.5482 2.7123 3.0504
H -2.6546 4.2292 2.5582
H -0.9646 3.6036 0.8919
H -0.5562 -0.5747 0.4578
H 0.2944 1.2956 1.8910
H 1.6859 1.4384 0.8256
H 2.1636 -0.0396 2.8086
H 0.8407 -1.0751 2.3208
H 3.5437 -0.7031 1.0018
H 2.3156 -3.0084 2.3449
H 3.4468 -3.1966 0.9873
H 0.4277 -2.7266 0.7089
H 1.4200 -3.7154 -0.3727
H 2.7376 -1.7534 -1.0437
H 1.7217 0.3563 -1.3066
H -1.3168 -1.6737 -1.2248
H -1.2260 -1.9861 -2.9564
H -0.1843 -2.8860 -1.8466
H 1.8023 -2.1011 -3.1328
H 1.9718 -0.3564 -3.4124
H 0.6855 -1.2619 -4.2175

Harmonic vibrations (cm^-1): 30, 42, 55, 70, 95, 140, 142, 200, 216, 220, 242, 254, 265, 270, 274, 288, 297, 356, 364, 392, 410, 424, 463, 473, 522, 540, 582, 612, 627, 643, 702, 712, 769, 775, 800, 811, 840, 858, 869, 893, 925, 936, 942, 948, 962, 979, 986, 1002, 1017, 1021, 1037, 1043, 1056, 1069, 1073, 1083, 1086, 1109, 1112, 1122, 1142, 1158, 1171, 1173, 1184, 1190, 1201, 1213, 1222, 1240, 1252, 1263, 1264, 1275, 1292, 1296, 1313, 1318, 1325, 1342, 1349, 1355, 1371, 1376, 1390, 1396, 1400, 1416, 1417, 1443, 1470, 1484, 1484, 1488, 1495, 1500, 1501, 1509, 1509, 1512, 1514, 1527, 1532, 1629, 1652, 2947, 2976, 2991, 3005, 3018, 3024, 3039, 3040, 3052, 3055, 3059, 3062, 3066, 3069, 3076, 3080, 3109, 3109, 3111, 3118, 3122, 3125, 3157, 3177, 3187, 3196, 3205
Zero-point energy: 11.330 eV
Entropy at 298.15 K (vibrations below 60 cm^-1 counted as 60): 562.2 J/(mol K)
Rotational constants (GHz): 0.616, 0.245, 0.217

## CSCNC(=O)c1cccc(C=O)c1, C10H11NO2S

25
CSCNC(=O)c1cccc(C=O)c1 C10H11NO2S
C 3.5231 0.8183 1.2014
S 3.9147 -0.8271 0.5825
C 2.4301 -1.6999 1.1276
N 1.2239 -1.2547 0.4761
C 0.3330 -0.4463 1.1131
O 0.4367 -0.1451 2.2907
C -0.8077 0.0593 0.2804
C -1.5487 1.1249 0.8018
C -2.6173 1.6555 0.0945
C -2.9615 1.1177 -1.1419
C -2.2358 0.0506 -1.6612
C -2.6112 -0.5211 -2.9719
O -2.0274 -1.4363 -3.5053
C -1.1596 -0.4805 -0.9499
H 2.6290 1.2109 0.7229
H 3.3847 0.8008 2.2794
H 4.3677 1.4549 0.9503
H 2.2889 -1.5693 2.1968
H 2.6101 -2.7505 0.9097
H 1.1979 -1.3029 -0.5271
H -1.2660 1.5149 1.7690
H -3.1804 2.4813 0.5039
H -3.7948 1.5206 -1.7039
H -3.4837 -0.0478 -3.4556
H -0.6456 -1.3282 -1.3833

Harmonic vibrations (cm^-1): 22, 38, 69, 82, 112, 117, 154, 177, 204, 245, 254, 308, 337, 417, 420, 445, 460, 521, 534, 657, 670, 693, 712, 751, 760, 794, 829, 905, 929, 958, 963, 979, 1014, 1015, 1023, 1034, 1063, 1108, 1145, 1181, 1222, 1263, 1299, 1314, 1340, 1352, 1366, 1416, 1464, 1471, 1474, 1487, 1510, 1555, 1635, 1650, 1734, 1756, 2938, 3050, 3080, 3140, 3150, 3153, 3176, 3189, 3201, 3216, 3640
Zero-point energy: 5.290 eV
Entropy at 298.15 K (vibrations below 60 cm^-1 counted as 60): 498.9 J/(mol K)
Rotational constants (GHz): 1.058, 0.307, 0.262

## C#CC[C@H]1CC[C@@H](OC(C)=O)C1, C10H14O2

26
C#CC[C@H]1CC[C@@H](OC(C)=O)C1 C10H14O2
C 2.6977 0.2019 1.0899
C 2.0398 -0.8083 1.0631
C 1.2247 -2.0218 1.0172
C -0.2131 -1.7643 0.5560
C -1.0067 -0.8278 1.4758
C -2.0791 -0.2567 0.5527
C -1.3118 0.0285 -0.7271
O -0.6188 1.2754 -0.4956
C -0.0284 1.8202 -1.5717
C 0.7008 3.0775 -1.2021
O -0.0830 1.3449 -2.6781
C -0.3134 -1.1279 -0.8502
H 3.2928 1.0804 1.1251
H 1.7022 -2.7382 0.3462
H 1.2143 -2.4773 2.0095
H -0.7159 -2.7337 0.5393
H -0.3612 -0.0213 1.8279
H -1.4130 -1.3443 2.3443
H -2.5760 0.6316 0.9367
H -2.8380 -1.0134 0.3418
H -1.9348 0.1481 -1.6096
H 1.0873 3.5478 -2.0992
H 1.5196 2.8276 -0.5294
H 0.0333 3.7547 -0.6745
H 0.6477 -0.7560 -1.2009
H -0.6672 -1.8478 -1.5871

Harmonic vibrations (cm^-1): 29, 46, 70, 84, 103, 142, 163, 237, 296, 325, 339, 361, 407, 447, 542, 607, 631, 635, 649, 656, 704, 797, 853, 860, 897, 913, 924, 958, 999, 1001, 1019, 1052, 1072, 1090, 1094, 1119, 1179, 1209, 1246, 1262, 1287, 1298, 1311, 1323, 1352, 1356, 1366, 1388, 1400, 1415, 1479, 1480, 1482, 1487, 1488, 1505, 1792, 2172, 3034, 3045, 3047, 3054, 3063, 3071, 3080, 3107, 3114, 3120, 3123, 3139, 3178, 3461
Zero-point energy: 6.015 eV
Entropy at 298.15 K (vibrations below 60 cm^-1 counted as 60): 464.9 J/(mol K)
Rotational constants (GHz): 1.245, 0.768, 0.591

## C[S@](=O)c1ccnc(C=O)n1, C6H6N2O2S

17
C[S@](=O)c1ccnc(C=O)n1 C6H6N2O2S
C 0.5186 2.2391 1.4297
S 0.6975 2.1714 -0.3575
O -0.3411 3.0382 -0.9570
C 0.0824 0.4840 -0.5116
C -1.0240 0.2455 -1.3138
C -1.4029 -1.0842 -1.4296
N -0.7478 -2.0686 -0.8083
C 0.2950 -1.7044 -0.0625
C 0.9942 -2.8311 0.6429
O 1.9061 -2.6716 1.4110
N 0.7581 -0.4670 0.1166
H -0.5363 2.1363 1.6746
H 0.8912 3.2115 1.7399
H 1.1138 1.4382 1.8629
H -1.5388 1.0607 -1.7995
H -2.2514 -1.3756 -2.0341
H 0.5855 -3.8226 0.3962

Harmonic vibrations (cm^-1): 50, 91, 114, 134, 208, 219, 231, 266, 341, 362, 428, 460, 468, 599, 686, 694, 711, 786, 879, 912, 959, 981, 1005, 1008, 1026, 1098, 1125, 1186, 1230, 1277, 1327, 1395, 1414, 1456, 1461, 1471, 1593, 1601, 1781, 2990, 3049, 3161, 3167, 3189, 3224
Zero-point energy: 3.212 eV
Entropy at 298.15 K (vibrations below 60 cm^-1 counted as 60): 422.9 J/(mol K)
Rotational constants (GHz): 1.791, 0.668, 0.511